Tautomeric equilibria, computed (isolated molecules, 298.15 K, ±0.3 to 0.7 kcal/mol)

tautomer A: tautomer B; ΔH (A to B) (kcal/mol); ΔG (A to B) (kcal/mol); B at equilibrium (%)
C=CCCNC(=O)C(N)Cl: C=CCCNC(O)C(=N)Cl; 21.5; 21.6; <1
C=CCCNC(=O)C(N)Cl: C=CCCN=C(O)C(N)Cl; 16.4; 16.1; <1
C=CCCNC(=O)C(N)Cl: C=CCCNC(O)=C(N)Cl; 27.8; 27.7; <1
OCc1cscc1O: O=C1CSC=C1CO; 0.7; 0.1; 46
C[Si](C)(C)CC(=O)OP(=O)(O)O: C[Si](C)(C)C=C(O)OP(=O)(O)O; 23.6; 22.6; <1
Nc1cc2cccc(Br)c2[nH]1: N=C1Cc2cccc(Br)c2N1; 2.4; 2.3; 2
Nc1cc2cccc(Br)c2[nH]1: NC1=Nc2c(Br)cccc2C1; 1.4; 1.6; 7
CCCC(=O)c1cccc(F)c1: CCC=C(O)c1cccc(F)c1; 11.1; 11.0; <1
C#CC1CCCC(C(C)=O)N1: C#CC1CCCC(=C(C)O)N1; 9.6; 9.1; <1
C#CC1CCCC(C(C)=O)N1: C#CC1CCCC(C(=C)O)N1; 10.3; 10.7; <1
CC(=O)Nc1ccccc1-c1ccccc1: C=C(O)Nc1ccccc1-c1ccccc1; 23.5; 24.5; <1
CC(=O)Nc1ccccc1-c1ccccc1: CC(O)=Nc1ccccc1-c1ccccc1; 9.0; 10.1; <1
COP(=O)(C=CCC(N)=O)OC: COP(=O)(C=CCC(=N)O)OC; 15.7; 14.9; <1
COP(=O)(C=CCC(N)=O)OC: COP(=O)(C=CC=C(N)O)OC; 18.2; 17.4; <1
CCC(O)C(=O)OC: CCC(=O)C(O)OC; 13.7; 13.4; <1
CCC(O)C(=O)OC: CC=C(O)C(O)OC; 24.3; 24.0; <1
CCC(O)C(=O)OC: CCC(O)=C(O)OC; 27.5; 27.0; <1
CC(=S)S(C)=O: C=C(S)S(C)=O; 0.5; 1.1; 14
COC(=O)CNC(=O)CC(N)=O: COC(O)=CNC(O)=CC(=N)O; 51.0; 51.4; <1
COC(=O)CNC(=O)CC(N)=O: COC(O)=CN=C(O)CC(=N)O; 47.1; 48.1; <1
COC(=O)CNC(=O)CC(N)=O: COC(O)=CNC(=O)C=C(N)O; 30.8; 32.3; <1
COC(=O)CNC(=O)CC(N)=O: COC(O)=CN=C(O)C=C(N)O; 46.1; 46.9; <1
C=C(O)CN(C)C: CC(O)=CN(C)C; -3.0; -3.6; >99
C=C(O)CN(C)C: CC(=O)CN(C)C; -8.2; -9.4; >99